# Acidities of CC(=O)NCC(=O)ON=CF (calculated, isolated molecules, 298.15 K, ±2 kJ/mol)

ion formed	atom	deprotonation enthalpy (kJ/mol)
CC(=O)[N-]CC(=O)ON=CF	N	1449.6
CC(=O)N[CH-]C(=O)ON=CF	C	1473.0
[CH2-]C(=O)NCC(=O)ON=CF	C	1521.0